## Conformers (calculated, gas phase, atoms numbered as in the SMILES, hydrogens last, ±0.004 eV)

### C=C[C@@H](C[C@@H](C=C)C(C)=O)[N+](=O)[O-]

conformer: shape, relative energy (eV)
1: C1-C2-C3-C4 123°; C2-C3-C4-C5 177°; C3-C4-C5-C6 64°; C4-C5-C6-C7 -118°; C4-C5-C8-C9 153°, 0.000
2: C1-C2-C3-C4 120°; C2-C3-C4-C5 175°; C3-C4-C5-C6 56°; C4-C5-C6-C7 87°; C4-C5-C8-C9 157°, 0.047
3: C1-C2-C3-C4 121°; C2-C3-C4-C5 -57°; C3-C4-C5-C6 175°; C4-C5-C6-C7 10°; C4-C5-C8-C9 166°, 0.091
4: C1-C2-C3-C4 4°; C2-C3-C4-C5 178°; C3-C4-C5-C6 53°; C4-C5-C6-C7 89°; C4-C5-C8-C9 157°, 0.103
5: C1-C2-C3-C4 122°; C2-C3-C4-C5 -180°; C3-C4-C5-C6 62°; C4-C5-C6-C7 -119°; C4-C5-C8-C9 -85°, 0.111

### C=CC[C@H]1C(=O)NC(=O)[C@H]1Br

1: C1-C2-C3-C4 117°; C2-C3-C4-C5 169°, 0.000
2: C1-C2-C3-C4 -113°; C2-C3-C4-C5 175°, 0.007
3: C1-C2-C3-C4 -8°; C2-C3-C4-C5 169°, 0.021
4: C1-C2-C3-C4 107°; C2-C3-C4-C5 -56°, 0.034
5: C1-C2-C3-C4 -115°; C2-C3-C4-C5 -49°, 0.068

### C=CC[C@H]1C(=O)NC(=O)[C@@H]1Br

1: C1-C2-C3-C4 -111°; C2-C3-C4-C5 -59°, 0.000
2: C1-C2-C3-C4 118°; C2-C3-C4-C5 177°, 0.002
3: C1-C2-C3-C4 106°; C2-C3-C4-C5 -60°, 0.024
4: C1-C2-C3-C4 -121°; C2-C3-C4-C5 175°, 0.049
5: C1-C2-C3-C4 118°; C2-C3-C4-C5 70°, 0.057

### N[C@H](CC1CC1)C(=O)O

1: H10-N1-C2-C3 -153°; N1-C2-C3-C4 63°; C2-C3-C4-C5 -163°; N1-C2-C7-O8 -166°; C2-C7-O9-H20 -3°; hydrogen bond O9-H···N1 1.92 Å, 0.000
2: H10-N1-C2-C3 73°; N1-C2-C3-C4 -62°; C2-C3-C4-C5 -155°; N1-C2-C7-O8 8°; C2-C7-O9-H20 180°, 0.015
3: H10-N1-C2-C3 -173°; N1-C2-C3-C4 65°; C2-C3-C4-C5 83°; N1-C2-C7-O8 17°; C2-C7-O9-H20 -178°, 0.016
4: H10-N1-C2-C3 -79°; N1-C2-C3-C4 62°; C2-C3-C4-C5 -161°; N1-C2-C7-O8 163°; C2-C7-O9-H20 4°; hydrogen bond O9-H···N1 1.91 Å, 0.037
5: H10-N1-C2-C3 -155°; N1-C2-C3-C4 176°; C2-C3-C4-C5 -153°; N1-C2-C7-O8 -160°; C2-C7-O9-H20 -6°; hydrogen bond O9-H···N1 1.93 Å, 0.045

### O=C(O)Cc1cc(-c2ccc([N+](=O)[O-])cc2)n[nH]1

1: O1-C2-O3-H19 -1°; O1-C2-C4-C5 -28°; C2-C4-C5-C6 -154°; C6-C7-C8-C9 0°; C10-C11-N12-O13 180°; hydrogen bond N18-H···O1 2.14 Å, 0.000
2: O1-C2-O3-H19 0°; O1-C2-C4-C5 0°; C2-C4-C5-C6 180°; C6-C7-C8-C9 0°; C10-C11-N12-O13 1°; hydrogen bond N18-H···O1 2.07 Å, 0.004
3: O1-C2-O3-H19 -1°; O1-C2-C4-C5 119°; C2-C4-C5-C6 -126°; C6-C7-C8-C9 -175°; C10-C11-N12-O13 -180°, 0.074

### O=C(O)CCB(O)O

1: O1-C2-O3-H9 1°; O1-C2-C4-C5 5°; C2-C4-C5-B6 -58°; C4-C5-B6-O7 -39°; C5-B6-O7-H14 180°, 0.000
2: O1-C2-O3-H9 0°; O1-C2-C4-C5 104°; C2-C4-C5-B6 179°; C4-C5-B6-O7 176°; C5-B6-O7-H14 -1°, 0.093
3: O1-C2-O3-H9 -1°; O1-C2-C4-C5 -8°; C2-C4-C5-B6 57°; C4-C5-B6-O7 35°; C5-B6-O7-H14 -179°, 0.115
4: O1-C2-O3-H9 0°; O1-C2-C4-C5 -149°; C2-C4-C5-B6 -70°; C4-C5-B6-O7 -39°; C5-B6-O7-H14 -179°, 0.203
5: O1-C2-O3-H9 1°; O1-C2-C4-C5 -105°; C2-C4-C5-B6 -179°; C4-C5-B6-O7 -177°; C5-B6-O7-H14 -179°, 0.206